## Isomers, computed (isolated molecules, 298.15 K, ±0.9 kJ/mol)

### C8H8N2O2

| isomer | ΔH relative to the lowest isomer listed (kJ/mol) |
| --- | --- |
| C=CC[C@H]1C(=O)NC(=O)[C@@H]1C#N | 0.0 |
| C=CC[C@H]1C(=O)NC(=O)[C@H]1C#N | 4.9 |

### C10H21O4P

| isomer | ΔH relative to the lowest isomer listed (kJ/mol) |
| --- | --- |
| COP(=O)(OC)OC/C=C/CC(C)(C)C | 0.0 |
| COP(=O)(OC)OC/C=C\CC(C)(C)C | 12.5 |

### C9H19NO2

| isomer | ΔH relative to the lowest isomer listed (kJ/mol) |
| --- | --- |
| CO[C@H]1COCC[C@H](N(C)C)C1 | 0.0 |
| CO[C@H]1COCC[C@@H](N(C)C)C1 | 4.2 |